Electron affinities of radicals, calculated (gas phase, 298.15 K, from a machine-learned potential, ±0.02 eV)

| radical | anion | electron affinity (eV) |
| --- | --- | --- |
| [O]C(CCl)c1ccc([N+](=O)[O-])cc1 | O=[N+]([O-])c1ccc(C([O-])CCl)cc1 | 3.230 |